# Heats of reaction, calculated (isolated molecules, 298.15 K, machine-learned potential, ±0.6 kcal/mol)

{"reaction": "C#CC(=C)COC=C + water (O) = C#CC(C)(O)COC=C", "type": "addition of water to the C=C bond", "heat_of_reaction_kcal_per_mol": -10.6, "gibbs_energy_of_reaction_kcal_per_mol": 0.9}
{"reaction": "C#CCC(=C)COC=C + methane (C) = C#CCC(=C)C + methyl vinyl ether (C=COC)", "type": "exchange of groups with methane", "heat_of_reaction_kcal_per_mol": 3.9, "gibbs_energy_of_reaction_kcal_per_mol": 2.0}
{"reaction": "C=C(C)COC=CCF + hydrogen ([H][H]) = CC(C)COC=CCF", "type": "hydrogenation of the C=C bond", "heat_of_reaction_kcal_per_mol": -29.9, "gibbs_energy_of_reaction_kcal_per_mol": -21.0}